Acidities (computed, isolated molecules, 298.15 K, ±0.6 kcal/mol)

**C#Cc1cccc(N)c1C(=NO)B(O)O**

{"ion_formed": "C#Cc1cccc(N)c1C(=NO)B([O-])O", "atom": "O", "deprotonation_enthalpy_kcal_per_mol": 335.3}
{"ion_formed": "C#Cc1cccc(N)c1C(=N[O-])B(O)O", "atom": "O", "deprotonation_enthalpy_kcal_per_mol": 336.5}
{"ion_formed": "C#Cc1cccc([NH-])c1C(=NO)B(O)O", "atom": "N", "deprotonation_enthalpy_kcal_per_mol": 345.4}
{"ion_formed": "[C-]#Cc1cccc(N)c1C(=NO)B(O)O", "atom": "C", "deprotonation_enthalpy_kcal_per_mol": 359.8}

**O=C(NC1CCCSC1)c1ccc2nonc2c1**

{"ion_formed": "O=C([N-]C1CCCSC1)c1ccc2nonc2c1", "atom": "N", "deprotonation_enthalpy_kcal_per_mol": 336.4}

**COc1ccc(C(F)(F)F)[nH]1**

{"ion_formed": "COc1ccc(C(F)(F)F)[n-]1", "atom": "N", "deprotonation_enthalpy_kcal_per_mol": 340.0}